Reaction energies (calculated, isolated molecules, 298.15 K, machine-learned potential, ±0.6 kcal/mol):

reaction	type	heat of reaction (kcal/mol)	ΔG (kcal/mol)	log10 K
Clc1nc(-c2ccccc2)cs1 + O[N+](=O)[O-] -> O=[N+]([O-])c1ccccc1-c1csc(Cl)n1 + O	nitration of the aromatic ring with nitric acid	-24.9	-23.4	17.1
Clc1nc(-c2ccccc2)cs1 + ClCl -> Clc1nc(-c2ccccc2Cl)cs1 + Cl	chlorination of the aromatic ring	-27.4	-26.6	19.5
OC1CC(S)(Cl)CC1Cl + ClCl -> OC1C(Cl)CC(S)(Cl)C1Cl + Cl	chlorination of a saturated carbon	-26.3	-25.3	18.5
OC1CC(S)(Cl)CC1Cl + O -> OC1CC(O)(S)CC1Cl + Cl	exchange of chlorine for hydroxyl	0.4	1.0	-0.7
C=Cc1cnc(F)nc1 + C -> C=C + Cc1cnc(F)nc1	exchange of groups with methane	6.1	4.7	-3.4
C=Cc1cnc(F)nc1 + Br -> Fc1ncc(CCBr)cn1	addition of hydrogen bromide to the C=C bond	-15.0	-4.1	3.0